# Calculated bonds broken and formed (isolated molecules, 298.15 K, bond dissociation enthalpies in kJ/mol, from a machine-learned potential, ±2 kJ/mol)

FC(F)C1C=CCCC1c1cccs1 + chloromethane, CCl → methane, C + FC(F)C1C=CCCC1c1sccc1Cl: ΔH -13 kJ/mol
  broken: H-C in FC(F)C1C=CCCC1c1cccs1 484, C-Cl in chloromethane, CCl 350
  formed: H-C in methane, C 438, C-Cl in FC(F)C1C=CCCC1c1sccc1Cl 409

(2-oxopropyl)oxirane, CC(=O)CC1CO1 + chlorine, ClCl → hydrogen chloride, Cl + CC(=O)CC1(Cl)CO1: ΔH -132 kJ/mol
  broken: H-C in (2-oxopropyl)oxirane, CC(=O)CC1CO1 426, Cl-Cl in chlorine, ClCl 242
  formed: H-Cl in hydrogen chloride, Cl 431, C-Cl in CC(=O)CC1(Cl)CO1 369